## Reaction energies (computed, isolated molecules, 298.15 K, from a machine-learned potential, ±0.7 kcal/mol)

reaction: reaction enthalpy (kcal/mol)
- CC(=O)NCC=CCCc1ccccc1 + C -> CC=CCCc1ccccc1 + CNC(C)=O: 6.7
- CC(=O)NCC=CCF + C -> CC=CCF + CNC(C)=O: 3.6
- CC(=O)NCC=CCN(C)C + Br -> CC(=O)NCCC(Br)CN(C)C: -18.6
- CC(=O)NCC=CCNC(C)=O + O -> CC(=O)NCCC(O)CNC(C)=O: -13.2
- CC(=O)NCC=CCN[N+](=O)[O-] + Br -> CC(=O)NCCC(Br)CN[N+](=O)[O-]: -15.5
- CC(=O)NCC=CCO[N+](=O)[O-] + Cl -> CC(=O)NCC(Cl)CCO[N+](=O)[O-]: -18.1
- CC(=O)NCC=CCS + C=CC=C -> CC(=O)NCC1CC=CCC1CS: -39.5
- CC(=O)NCC=CCS(C)(=O)=O + O -> CC(=O)O + CS(=O)(=O)CC=CCN: 7.2